Conformers, calculated (isolated molecules, atoms numbered as in the SMILES, hydrogens last, machine-learned potential, ±0.1 kcal/mol):

COC(=O)c1cc(F)nnc1S(N)(=O)=O:

conformer	shape	ΔE (kcal/mol)
1	C1-O2-C3-O4 -9°; O2-C3-C5-C6 132°; N10-C11-S12-N13 25°; C11-S12-N13-H20 69°	0.00
2	C1-O2-C3-O4 -4°; O2-C3-C5-C6 54°; N10-C11-S12-N13 105°; C11-S12-N13-H20 59°; hydrogen bond N13-H···O4 2.12 Å	0.75
3	C1-O2-C3-O4 -8°; O2-C3-C5-C6 126°; N10-C11-S12-N13 -96°; C11-S12-N13-H20 125°	3.54

Cc1ccc(-c2ccc(S)[nH]2)cc1:

conformer	shape	ΔE (kcal/mol)
1	C4-C5-C6-C7 -155°; C8-C9-S10-H21 -95°	0.00
2	C4-C5-C6-C7 -3°; C8-C9-S10-H21 95°	0.28